Geometry, computed (gas phase, Å, at the energy minimum)

14
C5H5ClO2S
O -2.448 0.989 -0.566
C 0.138 1.139 1.024
S -1.314 0.374 -1.284
H -2.317 -1.673 -1.872
C -1.513 -1.410 -1.189
C 0.042 0.471 -0.150
H -0.657 1.686 1.497
H -0.582 -1.882 -1.499
O 1.230 -0.108 -0.495
C 1.491 0.956 1.465
Cl 3.659 -0.405 0.367
C 2.087 0.203 0.510
H 1.956 1.329 2.359
H -1.772 -1.670 -0.166
SMILES: C[S@@](=O)c1ccc(Cl)o1